Reaction enthalpies from bond strengths, calculated (gas phase, 298.15 K, bond dissociation enthalpies in kcal/mol, from a machine-learned potential, ±0.6 kcal/mol):

C#CCC(C=C)CCCC + N (ammonia) -> C=CC(CN)CCCC + C#C (acetylene); broken C-C in C#CCC(C=C)CCCC 125.8, N-H in N (ammonia) 107.2; formed C-N in C=CC(CN)CCCC 86.3, C-H in C#C (acetylene) 133.2; ΔH 233.0 - 219.5 = 13.5 kcal/mol

CC(=O)Nc1nc(S(C)(=O)=O)co1 + CCl (chloromethane) -> C (methane) + CS(=O)(=O)c1coc(NC(=O)CCl)n1; broken H-C in CC(=O)Nc1nc(S(C)(=O)=O)co1 98.0, C-Cl in CCl (chloromethane) 83.6; formed H-C in C (methane) 104.7, C-Cl in CS(=O)(=O)c1coc(NC(=O)CCl)n1 76.2; ΔH 181.6 - 180.9 = 0.7 kcal/mol